# Bonds broken and formed (calculated, gas phase, 298.15 K, bond dissociation enthalpies in kJ/mol, ±2 kJ/mol)

CC(C)CN=CC[N+](=O)[O-] + hydrogen peroxide (OO) -> water (O) + CC(C)CN=C(O)C[N+](=O)[O-]: ΔH -318 kJ/mol
  broken: H-C in CC(C)CN=CC[N+](=O)[O-] 412, O-O in hydrogen peroxide (OO) 210
  formed: H-O in water (O) 496, C-O in CC(C)CN=C(O)C[N+](=O)[O-] 444

CC=NCC + hydrogen chloride (Cl) -> CC=NCCl + methane (C): ΔH 21 kJ/mol
  broken: C-C in CC=NCC 329, Cl-H in hydrogen chloride (Cl) 431
  formed: C-Cl in CC=NCCl 301, C-H in methane (C) 438

CC=NCC(=O)OC + water (O) -> COC(=O)CN=C(C)O + hydrogen ([H][H]): ΔH 15 kJ/mol
  broken: C-H in CC=NCC(=O)OC 407, O-H in water (O) 496
  formed: C-O in COC(=O)CN=C(C)O 453, H-H in hydrogen ([H][H]) 435

CC=NCC(C)=O + ammonia (N) -> CC=NCC(N)=O + methane (C): ΔH -58 kJ/mol
  broken: C-C in CC=NCC(C)=O 359, N-H in ammonia (N) 449
  formed: C-N in CC=NCC(N)=O 428, C-H in methane (C) 438